## Interaction energies (computed, isolated molecules, molecules kept rigid in the shapes that they have in contact, zero with the same shapes far apart, ±0.4 kJ/mol)

### [NH4+] and C1CCCCC1, H···C

distance (Å): energy (kJ/mol)
1.72: -20
1.92: -37
2.12: -41
2.32: -38
2.52: -34
2.82: -27
3.12: -21
3.62: -13
4.12: -9
5.12: -4
6.12: -2
8.12: -1

### C=CC(=C)N and CS, N···S

3.27: -9
3.47: -16
3.67: -18
3.87: -17
4.07: -15
4.37: -12
4.67: -9
5.17: -5
5.67: -3
6.67: -2
7.67: -1
9.67: 0

### O=CCCC[SiH3] and C1CCOC1, C···O

2.40: -11
2.60: -22
2.80: -24
3.00: -23
3.20: -20
3.50: -16
3.80: -12
4.30: -7
4.80: -5
5.80: -2
6.80: -1
8.80: 0

### O=C[C@@H](O)S and c1ccncc1, H···N

1.41: -17
1.61: -45
1.81: -51
2.01: -48
2.21: -41
2.51: -31
2.81: -23
3.31: -13
3.81: -8
4.81: -3
5.81: -1
7.81: 0

### [SiH3]NC(=S)NS and CCO, S···H

2.03: -26
2.23: -44
2.43: -48
2.63: -45
2.83: -40
3.13: -30
3.43: -22
3.93: -13
4.43: -7
5.43: -3
6.43: -1
8.43: 0

### CC#N and C=CC=O, C···O

2.74: -12
2.94: -20
3.14: -22
3.34: -21
3.54: -19
3.84: -15
4.14: -12
4.64: -8
5.14: -6
6.14: -3
7.14: -2
9.14: -1